## Calculated conformers (gas phase, atoms numbered as in the SMILES, hydrogens last, machine-learned potential, ±0.4 kJ/mol)

### C[C@@H](/C=N/O)[C@@H](C)n1c(N)nnc1Br

conformer,shape,ΔE (kJ/mol)
1,C1-C2-C3-N4 -121°; C3-N4-O5-H20 180°; C1-C2-C6-C7 74°; C2-C6-N8-C9 -57°; N8-C9-N10-H25 67°; hydrogen bond N10-H···N4 2.25 Å,0.0
2,C1-C2-C3-N4 10°; C3-N4-O5-H20 177°; C1-C2-C6-C7 175°; C2-C6-N8-C9 -79°; N8-C9-N10-H25 73°,6.5
3,C1-C2-C3-N4 -140°; C3-N4-O5-H20 -177°; C1-C2-C6-C7 165°; C2-C6-N8-C9 -81°; N8-C9-N10-H25 -178°,7.5
4,C1-C2-C3-N4 -143°; C3-N4-O5-H20 180°; C1-C2-C6-C7 48°; C2-C6-N8-C9 103°; N8-C9-N10-H25 -76°,10.3

### CC(=O)N(COC(=O)[C@]12CC[C@H](C(F)F)[C@@H]1CN[C@@H]2S)C(=O)O

conformer,shape,ΔE (kJ/mol)
1,C1-C2-N4-C5 -3°; C2-N4-C5-O6 -86°; N4-C5-O6-C7 148°; C5-O6-C7-O8 -6°; O6-C7-C9-C10 -5°; hydrogen bond O23-H···O3 1.61 Å,0.0
2,C1-C2-N4-C5 1°; C2-N4-C5-O6 93°; N4-C5-O6-C7 -156°; C5-O6-C7-O8 9°; O6-C7-C9-C10 167°; hydrogen bond O23-H···O3 1.61 Å,1.6
3,C1-C2-N4-C5 -178°; C2-N4-C5-O6 69°; N4-C5-O6-C7 70°; C5-O6-C7-O8 2°; O6-C7-C9-C10 -9°,8.8
4,C1-C2-N4-C5 -178°; C2-N4-C5-O6 -94°; N4-C5-O6-C7 177°; C5-O6-C7-O8 -6°; O6-C7-C9-C10 -6°,10.5
5,C1-C2-N4-C5 179°; C2-N4-C5-O6 86°; N4-C5-O6-C7 176°; C5-O6-C7-O8 1°; O6-C7-C9-C10 -58°,11.5

### CC(=O)N(COC(=O)[C@]12CC[C@@H](C(F)F)[C@H]1CN[C@@H]2S)C(=O)O

conformer,shape,ΔE (kJ/mol)
1,C1-C2-N4-C5 -4°; C2-N4-C5-O6 -84°; N4-C5-O6-C7 -179°; C5-O6-C7-O8 0°; O6-C7-C9-C10 -61°; hydrogen bond O23-H···O3 1.61 Å,0.0
2,C1-C2-N4-C5 180°; C2-N4-C5-O6 90°; N4-C5-O6-C7 -124°; C5-O6-C7-O8 -8°; O6-C7-C9-C10 114°,21.7
3,C1-C2-N4-C5 156°; C2-N4-C5-O6 -112°; N4-C5-O6-C7 71°; C5-O6-C7-O8 0°; O6-C7-C9-C10 -73°,24.4
4,C1-C2-N4-C5 178°; C2-N4-C5-O6 -95°; N4-C5-O6-C7 154°; C5-O6-C7-O8 4°; O6-C7-C9-C10 -69°,25.9
5,C1-C2-N4-C5 -175°; C2-N4-C5-O6 -72°; N4-C5-O6-C7 -68°; C5-O6-C7-O8 3°; O6-C7-C9-C10 -62°,29.1

### COC(=O)c1nnn(C(=O)N([C@H](C)O)C2(OCS(N)(=O)=O)CC2)n1

conformer,shape,ΔE (kJ/mol)
1,C1-O2-C3-O4 0°; O2-C3-C5-N6 4°; N7-N8-C9-O10 -94°; N8-C9-N11-C12 -171°; C9-N11-C12-C13 -86°; hydrogen bond O14-H···O20 1.90 Å; hydrogen bond N19-H···N7 2.10 Å,0.0
2,C1-O2-C3-O4 0°; O2-C3-C5-N6 -1°; N7-N8-C9-O10 133°; N8-C9-N11-C12 -15°; C9-N11-C12-C13 -141°; hydrogen bond O14-H···N7 2.11 Å,19.2
3,C1-O2-C3-O4 0°; O2-C3-C5-N6 8°; N7-N8-C9-O10 -109°; N8-C9-N11-C12 -175°; C9-N11-C12-C13 65°; hydrogen bond O14-H···O10 2.23 Å; hydrogen bond N19-H···N7 2.19 Å,23.7
4,C1-O2-C3-O4 0°; O2-C3-C5-N6 5°; N7-N8-C9-O10 -46°; N8-C9-N11-C12 1°; C9-N11-C12-C13 -150°; hydrogen bond O14-H···N24 2.08 Å,28.1
5,C1-O2-C3-O4 0°; O2-C3-C5-N6 -9°; N7-N8-C9-O10 56°; N8-C9-N11-C12 -13°; C9-N11-C12-C13 65°; hydrogen bond O14-H···N24 1.98 Å,36.6

### S=C(CBr)OCS

conformer,shape,ΔE (kJ/mol)
1,S1-C2-C3-Br4 -110°; S1-C2-O5-C6 2°; C2-O5-C6-S7 -83°; O5-C6-S7-H12 82°,0.0
2,S1-C2-C3-Br4 -104°; S1-C2-O5-C6 3°; C2-O5-C6-S7 81°; O5-C6-S7-H12 -82°,0.9
3,S1-C2-C3-Br4 114°; S1-C2-O5-C6 0°; C2-O5-C6-S7 79°; O5-C6-S7-H12 82°,3.6
4,S1-C2-C3-Br4 -107°; S1-C2-O5-C6 3°; C2-O5-C6-S7 178°; O5-C6-S7-H12 173°,20.1

### C=CC/C=C\N(C)CC(C)C

conformer,shape,ΔE (kJ/mol)
1,C1-C2-C3-C4 9°; C2-C3-C4-C5 -90°; C4-C5-N6-C7 -4°; C5-N6-C8-C9 91°; N6-C8-C9-C10 -61°,0.0
2,C1-C2-C3-C4 -6°; C2-C3-C4-C5 109°; C4-C5-N6-C7 164°; C5-N6-C8-C9 161°; N6-C8-C9-C10 -180°,1.0
3,C1-C2-C3-C4 9°; C2-C3-C4-C5 -79°; C4-C5-N6-C7 -16°; C5-N6-C8-C9 -131°; N6-C8-C9-C10 64°,2.5
4,C1-C2-C3-C4 8°; C2-C3-C4-C5 -96°; C4-C5-N6-C7 164°; C5-N6-C8-C9 -101°; N6-C8-C9-C10 174°,4.2
5,C1-C2-C3-C4 -118°; C2-C3-C4-C5 -128°; C4-C5-N6-C7 -6°; C5-N6-C8-C9 -95°; N6-C8-C9-C10 -179°,5.3